Calculated positions (Å), displacements from the relaxed shape (Å), forces (eV/Å, ±0.009) and work on the way back, half of force times distance (eV), distorted molecules. Atoms in the order of the SMILES, hydrogens last

## N#C[C@@](N)(S)Cc1ccc(C(F)(F)F)cc1

atom x y z dx dy dz Fx Fy Fz work
N1 3.388 -0.377 -1.164 -0.010 -0.038 -0.027 2.963 2.776 -1.052 0.053
C2 2.578 -1.085 -0.837 -0.006 0.030 0.024 -3.221 -3.458 0.781 0.033
C3 1.511 -2.103 -0.531 0.002 -0.025 -0.006 0.162 1.007 0.264 0.013
N4 0.513 -2.243 -1.591 -0.005 -0.027 -0.017 -0.363 0.721 1.886 0.025
S5 2.393 -3.689 -0.279 0.020 -0.017 0.024 -0.203 0.429 -0.062 0.006
C6 0.805 -1.602 0.779 -0.019 0.038 -0.005 1.045 -2.537 0.253 0.059
C7 0.081 -0.359 0.626 0.007 -0.015 -0.020 -1.510 2.108 0.013 0.021
C8 0.732 0.885 0.817 0.006 0.008 0.002 -0.746 -0.713 -0.274 0.005
C9 0.017 2.089 0.661 -0.022 0.014 -0.001 2.246 -0.613 0.305 0.029
C10 -1.295 2.071 0.321 0.018 0.014 -0.022 -1.922 -0.122 -0.037 0.018
C11 -2.061 3.349 0.108 -0.006 0.006 -0.028 -0.120 -0.238 0.837 0.012
F12 -3.368 3.266 0.515 -0.038 0.014 -0.014 1.300 0.127 -0.318 0.022
F13 -2.064 3.696 -1.163 0.011 0.000 -0.004 -0.292 0.178 -0.731 0.000
F14 -1.465 4.344 0.775 0.036 -0.012 -0.032 -0.431 0.180 0.158 0.011
C15 -1.976 0.872 0.188 0.003 0.025 0.013 -0.491 -2.094 -0.218 0.028
C16 -1.314 -0.371 0.335 -0.028 -0.026 0.008 2.205 3.424 0.261 0.074
H17 0.098 -1.335 -1.763 0.017 -0.015 -0.001 -0.117 -0.010 0.008 0.001
H18 0.932 -2.537 -2.421 -0.025 0.005 0.005 0.862 -0.639 -1.517 0.016
H19 1.236 -4.332 -0.115 0.000 0.018 -0.014 -0.077 -0.209 0.041 0.002
H20 0.125 -2.432 1.032 -0.015 0.011 -0.024 0.131 0.349 0.041 0.000
H21 1.565 -1.557 1.583 -0.022 0.007 0.026 -0.320 0.045 -0.500 0.003
H22 1.792 0.833 1.074 0.014 -0.062 0.009 -0.326 0.452 -0.062 0.017
H23 0.553 3.014 0.786 0.003 -0.002 -0.015 -0.060 0.187 0.049 0.001
H24 -3.048 0.803 -0.039 -0.014 -0.037 0.023 0.520 0.489 0.100 0.012
H25 -1.783 -1.276 0.204 0.019 0.011 0.001 -1.235 -1.837 -0.228 0.022

Sum of the work: 0.483 eV. Energy above the relaxed shape: 0.481 eV

## CCCN(C=O)C[S@@](C)=O

atom x y z dx dy dz Fx Fy Fz work
C1 2.734 0.881 0.557 0.000 0.000 0.000 0.033 0.053 0.018 0.000
C2 2.205 -0.266 -0.290 0.000 0.000 0.000 -0.082 -0.017 0.166 0.000
C3 0.841 0.023 -0.903 0.000 0.000 0.000 0.118 0.673 -0.243 0.000
N4 -0.205 0.233 0.096 0.000 0.000 0.000 -0.560 -5.063 1.071 0.000
C5 -0.783 1.243 0.604 -0.147 -0.235 0.178 12.287 4.525 -13.303 2.619
O6 -1.474 1.722 1.273 0.000 0.000 0.000 -10.971 3.693 11.086 0.000
C7 -0.718 -0.888 0.827 0.000 0.000 0.000 0.255 -1.936 -0.096 0.000
S8 -1.999 -1.849 -0.053 0.000 0.000 0.000 -0.008 -0.182 -0.009 0.000
C9 -3.128 -0.495 -0.361 0.000 0.000 0.000 0.059 0.025 0.038 0.000
O10 -1.424 -2.230 -1.369 0.000 0.000 0.000 -0.006 0.054 0.075 0.000
H11 2.073 1.089 1.399 0.000 0.000 0.000 0.010 0.018 -0.043 0.000
H12 3.719 0.650 0.960 0.000 0.000 0.000 -0.001 -0.037 -0.004 0.000
H13 2.819 1.794 -0.033 0.000 0.000 0.000 -0.041 -0.021 0.034 0.000
H14 2.894 -0.477 -1.110 0.000 0.000 0.000 -0.072 0.009 -0.019 0.000
H15 2.155 -1.180 0.305 0.000 0.000 0.000 0.020 -0.005 -0.012 0.000
H16 0.892 0.932 -1.504 0.000 0.000 0.000 -0.100 0.062 0.130 0.000
H17 0.522 -0.789 -1.553 0.000 0.000 0.000 -0.141 -0.004 0.158 0.000
H18 -0.144 2.260 -0.168 0.000 0.000 0.000 -0.669 -1.575 0.843 0.000
H19 -1.160 -0.542 1.762 0.000 0.000 0.000 0.018 -0.184 0.052 0.000
H20 0.071 -1.612 1.026 0.000 0.000 0.000 -0.070 -0.103 0.130 0.000
H21 -2.627 0.234 -0.992 0.000 0.000 0.000 -0.009 0.038 -0.061 0.000
H22 -3.980 -0.922 -0.882 0.000 0.000 0.000 -0.021 0.006 0.001 0.000
H23 -3.429 -0.045 0.583 0.000 0.000 0.000 -0.052 -0.030 -0.014 0.000

Sum of the work: 2.619 eV. Energy above the relaxed shape: 3.153 eV

## CC(=O)C/C=C/C1CCC1

atom x y z dx dy dz Fx Fy Fz work
C1 2.754 -2.074 0.186 0.000 0.105 -0.056 -0.244 -5.615 2.522 0.365
C2 2.840 -1.298 -0.976 -0.046 -0.016 -0.016 1.427 2.945 -0.933 0.049
O3 3.325 -1.644 -2.026 0.013 0.037 -0.006 -0.370 -0.205 -0.366 0.005
C4 2.407 0.152 -0.708 -0.014 -0.003 0.080 -0.471 -1.040 -5.054 0.197
C5 0.935 0.186 -0.985 0.002 -0.038 -0.016 -1.658 1.484 3.820 0.060
C6 0.066 0.586 0.051 -0.002 0.038 0.056 -0.174 -1.642 -4.373 0.153
C7 -1.463 0.609 -0.178 -0.057 0.013 -0.011 3.373 0.770 3.282 0.109
C8 -2.145 1.890 0.308 0.020 0.007 0.056 -0.389 2.268 -2.206 0.058
C9 -3.284 1.055 0.765 0.025 0.067 -0.008 -2.029 -2.131 0.221 0.098
C10 -2.300 -0.139 0.912 -0.008 0.031 0.063 0.915 1.590 -0.849 0.006
H11 2.905 -3.204 -0.042 -0.047 0.005 -0.007 0.011 1.803 0.209 -0.004
H12 1.758 -2.065 0.612 0.003 0.021 -0.059 -0.275 0.443 0.180 0.001
H13 3.452 -1.856 1.005 -0.013 0.005 -0.001 -0.075 0.446 -0.488 -0.002
H14 2.681 0.536 0.191 -0.007 0.017 -0.014 0.533 0.746 2.789 0.015
H15 2.925 0.719 -1.504 -0.004 -0.034 0.040 -0.173 -0.019 0.358 -0.008
H16 0.557 -0.146 -1.939 -0.002 -0.111 0.016 -0.005 0.098 -0.140 0.007
H17 0.444 0.824 1.017 -0.007 0.018 0.037 0.263 0.306 0.608 -0.013
H18 -1.686 0.367 -1.175 -0.001 0.049 0.009 -0.539 -0.419 -1.188 0.015
H19 -2.357 2.638 -0.528 0.026 0.023 -0.006 0.225 -0.691 1.197 0.009
H20 -1.670 2.426 1.137 -0.023 0.050 0.061 0.254 -0.376 -0.228 0.019
H21 -4.067 0.826 -0.021 -0.015 0.018 -0.019 1.094 0.322 0.600 0.011
H22 -3.839 1.242 1.658 -0.025 -0.043 -0.031 -0.277 0.741 0.595 0.022
H23 -1.752 -0.203 1.865 0.054 -0.003 0.039 -0.348 0.287 -0.321 0.016
H24 -2.529 -1.083 0.566 0.089 0.091 -0.016 -1.066 -2.111 -0.234 0.142

Sum of the work: 1.331 eV. Energy above the relaxed shape: 1.323 eV

## OCC[C@@H]1C[C@@H]1[C@H]1CO1

atom x y z dx dy dz Fx Fy Fz work
O1 -1.440 -1.874 0.363 0.044 -0.017 0.023 -2.971 2.193 -1.484 0.101
C2 -0.435 -2.057 1.208 -0.059 -0.007 0.015 3.960 -0.581 0.774 0.109
C3 0.695 -1.006 1.179 0.022 -0.058 0.074 -3.574 2.867 -3.810 0.263
C4 0.998 -0.624 -0.339 -0.040 0.007 -0.016 1.457 -0.234 2.464 0.050
C5 1.953 0.572 -0.653 0.052 0.031 0.021 -0.822 -1.512 -1.027 0.056
C6 0.484 0.559 -1.007 0.049 0.001 0.025 -2.069 1.900 -0.975 0.062
C7 -0.496 1.527 -0.274 -0.049 0.032 0.012 4.266 -2.093 -0.098 0.139
C8 -1.672 1.998 -0.854 0.011 -0.014 0.018 -1.875 0.375 -1.406 0.026
O9 -1.709 1.004 0.169 0.027 0.005 0.033 -1.153 -0.482 0.567 0.007
H10 -1.725 -0.914 0.359 -0.006 0.008 0.026 0.420 -1.516 -0.012 0.007
H11 0.042 -3.003 0.946 -0.030 -0.005 0.056 0.077 -0.173 -0.292 0.009
H12 -0.620 -2.202 2.239 0.077 -0.045 0.005 -1.231 0.034 1.400 0.045
H13 0.325 -0.026 1.594 0.016 0.024 -0.015 0.523 -1.070 0.321 0.011
H14 1.517 -1.379 1.636 -0.040 -0.101 -0.019 2.576 -0.821 1.524 0.025
H15 1.159 -1.480 -0.931 0.001 0.023 0.022 0.059 -0.819 -0.760 0.018
H16 2.630 0.433 -1.505 0.008 -0.004 -0.034 -0.174 0.160 0.620 0.012
H17 2.304 1.134 0.180 0.097 -0.059 0.047 0.079 0.443 0.370 0.001
H18 0.198 0.471 -2.090 0.023 0.062 -0.020 0.523 -0.060 1.133 0.007
H19 0.023 2.076 0.477 -0.005 -0.021 -0.002 0.113 0.742 0.431 0.009
H20 -2.059 2.951 -0.612 0.009 -0.024 -0.048 -0.396 0.808 0.515 0.024
H21 -2.009 1.642 -1.814 -0.044 -0.037 0.048 0.212 -0.162 -0.255 0.008

Sum of the work: 0.986 eV. Energy above the relaxed shape: 0.981 eV

## OC[C@@H](O)COC(F)(F)F

atom x y z dx dy dz Fx Fy Fz work
O1 2.030 -2.443 0.687 -0.009 -0.020 -0.026 2.052 -2.326 -4.047 -0.067
C2 0.750 -2.000 0.696 -0.043 -0.222 -0.143 9.486 12.350 6.460 2.037
C3 0.889 -0.520 0.166 0.101 -0.060 0.069 -4.426 1.929 -0.130 0.286
O4 0.965 -0.633 -1.143 -0.086 0.144 0.116 1.614 -4.709 -4.573 0.674
C5 -0.420 0.319 0.235 0.119 0.073 -0.002 -1.689 -3.177 0.358 0.217
O6 -0.293 1.501 -0.596 0.123 0.035 -0.082 -2.920 -1.398 2.044 0.288
C7 -1.647 2.265 -0.505 -0.144 0.016 0.010 8.746 -3.142 -0.559 0.658
F8 -1.721 2.673 0.647 0.116 0.017 -0.067 -2.131 0.836 6.011 0.318
F9 -1.303 3.215 -1.192 -0.057 -0.099 0.060 0.183 5.467 -4.857 0.422
F10 -2.566 1.605 -0.960 0.011 -0.030 0.060 -4.314 -2.636 -1.265 0.022
H11 2.292 -2.432 -0.347 0.053 0.020 -0.120 -0.661 -0.115 3.511 0.229
H12 0.543 -1.542 1.735 -0.085 0.071 -0.167 0.377 -1.736 -0.231 0.058
H13 -0.010 -2.432 0.522 0.007 -0.025 0.068 -9.521 -6.429 -3.694 0.079
H14 1.544 0.259 0.454 -0.037 0.079 -0.041 2.132 -0.448 1.752 0.093
H15 1.082 0.062 -1.725 -0.023 0.020 0.031 0.318 2.474 -0.720 -0.010
H16 -1.141 -0.508 -0.249 0.199 -0.150 -0.062 0.744 2.258 0.876 0.122
H17 -0.717 0.439 1.310 0.033 -0.041 0.031 0.009 0.802 -0.936 0.031

Sum of the work: 5.456 eV. Energy above the relaxed shape: 5.449 eV